One bond to hydrogen stretched or pressed, computed positions (Å) and forces (eV/Å, ±0.009). Atoms in the order of the SMILES, hydrogens last

molecule	bond	relaxed length (Å)	length (Å)	force on H, away from its neighbour (eV/Å)	energy above the relaxed shape (eV)
Cc1ccc([C@@H](C)Cl)cc1	C6–H16	1.087	1.000	3.748	0.150
Fc1ccc(/C=N/C[C@@H]2CO2)cc1	C6–H16	1.096	0.965	6.186	0.356
COC(CS(C)(=O)=O)(OC)N(C)C	C13–H28	1.088	1.001	3.765	0.151
CC#CC[C@@H](Br)C(F)F	C1–H11	1.087	1.305	-3.955	0.527

Cc1ccc([C@@H](C)Cl)cc1:

Positions:
C1 1.070 -2.371 2.289
C2 0.574 -1.296 1.365
C3 -0.058 -1.620 0.163
C4 -0.550 -0.633 -0.678
C5 -0.422 0.714 -0.338
C6 -0.925 1.801 -1.242
C7 -0.362 1.743 -2.648
Cl8 -2.731 1.735 -1.340
C9 0.206 1.043 0.859
C10 0.701 0.050 1.698
H11 0.290 -2.667 2.992
H12 1.925 -2.026 2.869
H13 1.369 -3.258 1.734
H14 -0.166 -2.660 -0.115
H15 -1.051 -0.911 -1.595
H16 -0.731 2.690 -0.827
H17 -0.739 2.570 -3.245
H18 0.726 1.799 -2.603
H19 -0.641 0.810 -3.135
H20 0.309 2.083 1.138
H21 1.188 0.327 2.624

Forces:
C1 0.008 -0.005 0.011
C2 -0.011 0.003 -0.011
C3 -0.001 0.007 0.010
C4 -0.002 0.009 0.023
C5 0.006 -0.081 -0.008
C6 -0.666 -3.205 -1.503
C7 0.013 -0.108 -0.027
Cl8 -0.036 -0.007 -0.005
C9 -0.010 0.008 -0.034
C10 0.003 0.006 0.006
H11 0.008 0.002 -0.008
H12 -0.005 -0.002 0.003
H13 0.000 -0.003 -0.002
H14 -0.002 -0.015 -0.005
H15 -0.004 -0.005 -0.010
H16 0.693 3.336 1.561
H17 -0.011 0.017 -0.005
H18 -0.009 0.008 0.001
H19 0.021 0.026 -0.002
H20 0.005 0.011 0.010
H21 0.000 -0.002 -0.005

Fc1ccc(/C=N/C[C@@H]2CO2)cc1:

Positions:
F1 1.122 3.374 -3.597
C2 0.714 2.396 -2.775
C3 0.072 2.745 -1.596
C4 -0.349 1.734 -0.747
C5 -0.131 0.394 -1.078
C6 -0.560 -0.691 -0.187
N7 -1.100 -0.469 0.944
C8 -1.396 -1.640 1.743
C9 -0.263 -1.963 2.685
C10 0.816 -1.023 2.971
O11 1.018 -2.130 2.081
C12 0.514 0.080 -2.273
C13 0.946 1.083 -3.134
H14 -0.089 3.787 -1.365
H15 -0.855 1.964 0.179
H16 -0.401 -1.588 -0.504
H17 -1.581 -2.525 1.123
H18 -2.292 -1.448 2.335
H19 -0.496 -2.716 3.431
H20 0.802 -0.054 2.489
H21 1.351 -1.095 3.909
H22 0.686 -0.956 -2.531
H23 1.451 0.862 -4.062

Forces:
F1 0.014 0.026 -0.026
C2 -0.020 -0.031 0.041
C3 -0.006 0.010 -0.006
C4 0.008 0.007 -0.033
C5 -0.044 0.098 0.060
C6 -0.895 5.487 1.816
N7 -0.075 0.221 0.189
C8 0.006 -0.028 -0.050
C9 -0.003 -0.007 0.007
C10 0.014 0.043 0.001
O11 -0.002 -0.004 -0.003
C12 -0.013 -0.004 0.034
C13 0.011 0.016 -0.031
H14 0.006 -0.003 0.000
H15 0.001 0.002 0.015
H16 1.010 -5.763 -2.009
H17 -0.002 -0.021 0.016
H18 0.002 0.000 -0.011
H19 -0.009 -0.008 -0.005
H20 -0.001 -0.023 0.012
H21 -0.006 -0.002 -0.015
H22 0.009 -0.012 -0.010
H23 -0.005 -0.003 0.004

COC(CS(C)(=O)=O)(OC)N(C)C:

Positions:
C1 0.247 2.222 -1.891
O2 -0.687 1.498 -1.098
C3 -0.123 0.452 -0.344
C4 -1.362 -0.021 0.453
S5 -1.241 -1.358 1.622
C6 -0.543 -2.729 0.761
O7 -2.594 -1.697 1.959
O8 -0.329 -0.982 2.665
O9 0.377 -0.567 -1.174
C10 -0.474 -0.974 -2.233
N11 1.004 0.940 0.393
C12 2.047 0.011 0.802
C13 0.664 1.895 1.434
H14 0.924 1.549 -2.416
H15 0.836 2.904 -1.281
H16 -0.348 2.781 -2.607
H17 -1.724 0.800 1.073
H18 -2.166 -0.282 -0.231
H19 -1.184 -2.992 -0.075
H20 -0.529 -3.535 1.492
H21 0.459 -2.480 0.429
H22 -0.704 -0.147 -2.903
H23 0.074 -1.740 -2.772
H24 -1.410 -1.400 -1.870
H25 2.906 0.607 1.110
H26 1.756 -0.624 1.643
H27 2.349 -0.603 -0.039
H28 -0.016 2.544 1.089
H29 0.285 1.420 2.345
H30 1.563 2.455 1.691

Forces:
C1 -0.004 0.001 0.000
O2 0.004 0.014 0.012
C3 -0.015 -0.021 -0.005
C4 0.016 0.023 0.024
S5 0.011 0.027 0.033
C6 -0.007 -0.017 -0.008
O7 0.008 -0.005 -0.004
O8 -0.020 -0.013 -0.018
O9 0.002 -0.005 -0.015
C10 0.003 -0.002 0.015
N11 0.066 -0.057 0.033
C12 -0.007 -0.042 -0.040
C13 2.409 -2.275 1.254
H14 0.002 0.001 0.003
H15 0.004 -0.001 -0.007
H16 0.000 0.004 0.003
H17 -0.005 -0.004 -0.003
H18 -0.007 -0.006 -0.013
H19 -0.003 -0.003 0.007
H20 0.001 0.010 -0.009
H21 0.012 0.001 0.002
H22 -0.002 0.007 -0.002
H23 0.010 -0.002 -0.004
H24 -0.011 -0.005 0.000
H25 0.010 0.008 0.003
H26 0.002 0.010 -0.007
H27 -0.004 0.006 0.019
H28 -2.571 2.421 -1.306
H29 0.056 -0.033 0.006
H30 0.036 -0.047 0.025

CC#CC[C@@H](Br)C(F)F:

Positions:
C1 -1.803 -2.018 -1.528
C2 -0.897 -0.919 -1.207
C3 -0.152 -0.007 -0.952
C4 0.757 1.086 -0.613
C5 0.737 1.451 0.866
Br6 -0.990 2.172 1.377
C7 1.034 0.264 1.756
F8 1.165 0.657 3.043
F9 2.235 -0.257 1.378
H10 -1.945 -2.663 -0.663
H11 -1.320 -2.742 -2.500
H12 -2.775 -1.638 -1.833
H13 1.781 0.805 -0.867
H14 0.507 1.974 -1.193
H15 1.464 2.231 1.079
H16 0.280 -0.518 1.695

Forces:
C1 1.352 -1.780 -2.499
C2 -0.058 -0.243 -0.168
C3 0.051 0.060 0.023
C4 0.005 0.001 -0.002
C5 -0.002 0.005 0.005
Br6 0.002 0.000 0.005
C7 0.014 0.007 0.025
F8 -0.007 -0.004 -0.025
F9 -0.009 -0.001 0.003
H10 0.084 -0.123 -0.134
H11 -1.480 2.185 2.946
H12 0.063 -0.097 -0.168
H13 -0.010 -0.003 -0.004
H14 -0.002 0.001 0.001
H15 -0.010 -0.007 -0.006
H16 0.003 -0.002 -0.002